**Bonds broken and formed (calculated, gas phase, 298.15 K, bond dissociation enthalpies in kcal/mol, ±0.5 kcal/mol)**

CSc1cncc([N+](=O)[O-])c1 + methane, C -> CSc1cc([N+](=O)[O-])cnc1C + hydrogen, [H][H]
Broken: C-H in CSc1cncc([N+](=O)[O-])c1 107.5, C-H in methane, C 104.7
Formed: C-C in CSc1cc([N+](=O)[O-])cnc1C 98.9, H-H in hydrogen, [H][H] 104.1
ΔH = 212.2 - 203.0 = 9.2 kcal/mol

Cc1cncc(CN)c1 + hydrogen chloride, Cl -> chloromethane, CCl + 3-aminomethylpyridine, NCc1cccnc1
Broken: C-C in Cc1cncc(CN)c1 103.5, Cl-H in hydrogen chloride, Cl 103.0
Formed: C-Cl in chloromethane, CCl 83.6, C-H in 3-aminomethylpyridine, NCc1cccnc1 112.8
ΔH = 206.5 - 196.4 = 10.1 kcal/mol

Cc1cncc(Cc2ccccc2)c1 + methane, C -> CCc1cncc(C)c1 + benzene, c1ccccc1
Broken: C-C in Cc1cncc(Cc2ccccc2)c1 90.8, C-H in methane, C 104.7
Formed: C-C in CCc1cncc(C)c1 77.8, C-H in benzene, c1ccccc1 112.6
ΔH = 195.5 - 190.4 = 5.1 kcal/mol